Computed isomers (isolated molecules, 298.15 K)

C4H10NO3P (±0.008 eV)

isomer: ΔH relative to the lowest isomer listed (eV)
NC/C=C\CP(=O)(O)O: 0.000
NC/C=C/CP(=O)(O)O: 0.233

C4H6N2S (±0.007 eV)

N#CCC/N=C\S: 0.000
N#CCC/N=C/S: 0.004

C7H10FNO (±0.02 eV)

C=CN1CC[C@H](F)CC1=O: 0.000
CC(=O)C[C@H](C#N)CCF: 0.170
Cn1c(F)ccc1CCO: 0.656
NC(=O)/C(=C\CF)C1CC1: 0.830
O=C1N[C@H](F)[C@H]1C1CCC1: 0.848
CC#C[C@H](F)CNC(C)=O: 1.112

C5H9F2N (±0.008 eV)

C/C(=C\CN)C(F)F: 0.000
C/C(=C/CN)C(F)F: 0.063

C15H18N6OS (±0.014 eV)

Nc1cnc2ncncc2c1C(=O)[C@H]1CC[C@@H]2CNS[C@@H]2NC1: 0.000
Nc1cnc2ncncc2c1C(=O)[C@H]1CC[C@H]2CNS[C@H]2NC1: 0.029
Nc1cnc2ncncc2c1C(=O)[C@H]1CC[C@H]2CNS[C@@H]2NC1: 0.101
Nc1cnc2ncncc2c1C(=O)[C@H]1CC[C@@H]2CNS[C@H]2NC1: 0.162

C6H9BrN4OS (±0.01 eV)

Br[C@H]1CO[C@H](CSc2nn[nH]n2)C1: 0.000
Br[C@H]1CO[C@@H](CSc2nn[nH]n2)C1: 0.032

C10H9NO3 (±0.03 eV)

Nc1ccc([C@H]2CC(=O)OC2=O)cc1: 0.000
O=C(c1ccc([N+](=O)[O-])cc1)C1CC1: 4.242
O=[N+]([O-])[C@@H]1C=C[C@H](c2ccco2)C=C1: 4.991

C4H8N2O2 (±0.008 eV)

N[C@H]1C[C@@H](N)C(=O)O1: 0.000
N[C@H]1C[C@H](N)C(=O)O1: 0.041